# Enthalpies of isomers of C14H16N2 (calculated, gas phase, 298.15 K, from a machine-learned potential, ±0.3 kcal/mol)

| isomer | enthalpy above the lowest of these (kcal/mol) |
| --- | --- |
| CN(/C=C\c1ccc(C#N)cc1)CC1CC1 | 4.9 |
| CN(/C=C/c1ccc(C#N)cc1)CC1CC1 | 0.0 |